Calculated conformers (gas phase, atoms numbered as in the SMILES, hydrogens last, machine-learned potential, ±0.4 kJ/mol)

N#CCc1ccnc(C(F)(F)F)n1

conformer,shape,energy above the lowest (kJ/mol)
1,C2-C3-C4-C5 0°; N7-C8-C9-F10 163°,0.00
2,C2-C3-C4-C5 0°; N7-C8-C9-F10 100°,0.00

N[C@@H]1C[C@@H]1C=O

conformer,shape,energy above the lowest (kJ/mol)
1,H7-N1-C2-C3 37°; C3-C4-C5-O6 -22°; hydrogen bond N1-H···O6 2.22 Å,0.00
2,H7-N1-C2-C3 157°; C3-C4-C5-O6 148°,4.58
3,H7-N1-C2-C3 -83°; C3-C4-C5-O6 -25°; hydrogen bond N1-H···O6 2.16 Å,6.32
4,H7-N1-C2-C3 20°; C3-C4-C5-O6 151°,13.74

C=CO[C@@H](/C=C/c1ccncc1)CC

conformer,shape,energy above the lowest (kJ/mol)
1,C1-C2-O3-C4 -7°; C2-O3-C4-C5 80°; O3-C4-C5-C6 8°; C5-C6-C7-C8 5°; O3-C4-C13-C14 65°,0.00
2,C1-C2-O3-C4 0°; C2-O3-C4-C5 76°; O3-C4-C5-C6 -136°; C5-C6-C7-C8 7°; O3-C4-C13-C14 63°,0.48
3,C1-C2-O3-C4 -173°; C2-O3-C4-C5 78°; O3-C4-C5-C6 6°; C5-C6-C7-C8 164°; O3-C4-C13-C14 63°,3.03
4,C1-C2-O3-C4 -1°; C2-O3-C4-C5 72°; O3-C4-C5-C6 -148°; C5-C6-C7-C8 167°; O3-C4-C13-C14 -62°,3.11
5,C1-C2-O3-C4 0°; C2-O3-C4-C5 157°; O3-C4-C5-C6 -2°; C5-C6-C7-C8 -13°; O3-C4-C13-C14 -61°,4.09